Computed isomers (gas phase, 298.15 K, machine-learned potential, ±0.2 kcal/mol)

**C11H15NO**

| isomer | ΔH relative to the lowest isomer listed (kcal/mol) |
| --- | --- |
| NCc1cccc(/C=C/CCO)c1 | 0.0 |
| NCc1cccc(/C=C\CCO)c1 | 0.7 |

**C16H14O**

| isomer | ΔH relative to the lowest isomer listed (kcal/mol) |
| --- | --- |
| C(=C\c1cccc([C@H]2CO2)c1)/c1ccccc1 | 0.0 |
| C(=C/c1cccc([C@H]2CO2)c1)/c1ccccc1 | 2.9 |

**C7H14BNO2**

| isomer | ΔH relative to the lowest isomer listed (kcal/mol) |
| --- | --- |
| C=CCCN(C)/C=C/B(O)O | 0.0 |
| C=CCCN(C)/C=C\B(O)O | 4.9 |

**C9H10O3**

| isomer | ΔH relative to the lowest isomer listed (kcal/mol) |
| --- | --- |
| OC[C@H]1O[C@@H]1Oc1ccccc1 | 0.0 |
| OC[C@H]1O[C@H]1Oc1ccccc1 | 1.2 |

**C9H10FN**

| isomer | ΔH relative to the lowest isomer listed (kcal/mol) |
| --- | --- |
| N[C@H]1C[C@@H]1c1ccc(F)cc1 | 0.0 |
| N[C@H]1C[C@H]1c1ccc(F)cc1 | 0.4 |

**C9H11N**

| isomer | ΔH relative to the lowest isomer listed (kcal/mol) |
| --- | --- |
| C#C[C@H]1CCC[C@H](C#C)N1 | 0.0 |
| C#C[C@H]1CCC[C@@H](C#C)N1 | 0.7 |